# Geometry, calculated (isolated molecules, Å, at the energy minimum)

## CC/C=C/C=C/Cc1ccccc1, C13H16

29
CC/C=C/C=C/Cc1ccccc1
C 3.30 0.20 -1.99
H -2.78 1.11 3.42
C 1.05 -1.36 -2.45
C 1.24 -2.42 -0.17
H 0.19 0.14 -0.02
H -3.59 3.09 1.22
H 0.76 -3.29 -0.63
H -4.51 2.76 2.69
C 2.61 0.32 -3.19
C -2.54 1.86 2.66
C 1.48 -0.46 -3.42
H -1.20 1.94 0.91
C 2.86 -0.70 -1.02
C -1.11 0.02 1.72
H -4.31 1.50 1.47
H 0.17 -1.96 -2.62
H -0.10 -2.45 1.58
C 0.27 -1.79 0.79
C -1.55 1.28 1.69
H -1.46 -0.65 2.50
H 0.94 -0.38 -4.35
H -2.08 2.70 3.18
C -0.17 -0.53 0.76
C -3.82 2.33 1.97
C 1.73 -1.49 -1.24
H 4.18 0.80 -1.81
H 3.40 -0.78 -0.09
H 2.09 -2.81 0.39
H 2.95 1.01 -3.95

Rotational constants (GHz): 1.395, 0.316, 0.289

## CC/C=C\C=C\Cc1ccccc1, C13H16

29
CC/C=C\C=C\Cc1ccccc1
C -2.13 -0.43 -0.66
H 4.28 0.40 -0.46
C -0.15 -0.10 1.45
H -1.58 -0.85 2.77
C -2.33 0.86 -1.13
H -2.80 -1.84 0.81
C 3.81 0.04 0.46
H 3.41 -0.95 0.27
H -0.73 -1.78 -3.44
H -3.35 -0.20 1.08
C -1.55 -1.37 -1.50
C -1.38 0.26 -3.26
C 2.13 0.55 2.24
C -2.48 -0.79 0.76
C 0.89 0.08 2.45
H 1.93 1.06 0.16
C 2.71 0.99 0.93
H 3.12 1.99 1.04
H 0.62 -0.22 3.46
H -2.78 1.60 -0.48
H 2.80 0.60 3.09
H 0.07 0.17 0.43
H -1.09 0.53 -4.27
C -1.36 -0.58 1.74
H -1.39 -2.38 -1.14
H -2.12 2.22 -2.78
C -1.18 -1.03 -2.80
C -1.96 1.21 -2.43
H 4.59 -0.05 1.22

Rotational constants (GHz): 1.077, 0.447, 0.363

## C=C[C@H]1CCCC[C@H]1CO, C9H16O

26
C=C[C@H]1CCCC[C@H]1CO
H -1.38 -1.64 -1.18
H -0.08 -2.84 -1.15
H -0.36 -0.68 -2.90
H 0.92 2.43 0.35
H 1.73 -0.75 2.20
H 1.06 1.58 2.69
C 0.34 0.57 -0.57
H -2.55 1.92 -1.99
H -1.13 -1.11 1.19
C 0.52 1.01 1.93
O 0.07 -1.49 -2.65
C 1.03 1.36 0.54
C 0.66 -0.49 2.20
H 0.27 -0.74 3.18
H -1.78 0.83 0.04
C 0.44 -0.94 -0.28
C -1.52 1.60 -1.88
C -0.05 -1.30 1.12
H 1.51 -1.20 -0.35
C -0.30 -1.78 -1.31
C -1.08 1.01 -0.77
H -0.53 1.29 2.02
H -0.85 1.81 -2.71
H 0.87 0.76 -1.50
H 0.09 -2.36 1.29
H 2.11 1.14 0.50

Rotational constants (GHz): 1.764, 1.115, 0.812

## O=CCOC(=O)NCC(=O)O, C5H7NO5

18
O=CCOC(=O)NCC(=O)O
O -1.99 0.13 -2.30
C -0.54 2.01 -1.97
H -0.43 0.44 1.44
H 1.99 -1.07 1.21
O -0.39 -0.98 3.20
O 1.02 -2.70 2.95
C 0.91 -1.16 1.19
O 1.02 0.02 -1.32
N 0.28 0.08 0.82
H 0.66 -2.91 3.82
C 0.42 -1.57 2.55
H 0.67 -1.95 0.47
H -0.99 3.01 -1.96
C -1.43 1.09 -2.76
O -0.43 1.61 -0.62
C 0.35 0.51 -0.45
H 0.43 2.07 -2.46
H -1.55 1.37 -3.82

Rotational constants (GHz): 2.769, 0.470, 0.465